Computed reaction energies (gas phase, 298.15 K, from a machine-learned potential, ±3 kJ/mol)

reaction	heat of reaction (kJ/mol)
C=CC(OC=N)SC + hydrogen bromide, Br ⇌ CSC(CCBr)OC=N	-74
C=CC(OC=N)SC + hydrogen bromide, Br ⇌ CSC(OC=N)C(C)Br	-79
C=CC(OC=N)SC + chlorine, ClCl ⇌ C=CC(Cl)(OC=N)SC + hydrogen chloride, Cl	-109
C=CC(OC=N)SC + 1,3-butadiene, C=CC=C ⇌ CSC(OC=N)C1CC=CCC1	-170
CCC1CCC(N)CC1 + chlorine, ClCl ⇌ CCC1CCC(N)(Cl)CC1 + hydrogen chloride, Cl	-155
CCC1CCC(N)CC1 + methane, C ⇌ ethane, CC + CC1CCC(N)CC1	9
CCC1CCC(N)CC1 + chlorine, ClCl ⇌ NC1CCC(CCCl)CC1 + hydrogen chloride, Cl	-121
Sc1ccncc1Cl + chlorine, ClCl ⇌ Sc1cc(Cl)ncc1Cl + hydrogen chloride, Cl	-125
Sc1ccncc1Cl + nitric acid, O[N+](=O)[O-] ⇌ O=[N+]([O-])c1cc(S)c(Cl)cn1 + water, O	-114
Sc1ccncc1Cl + nitric acid, O[N+](=O)[O-] ⇌ O=[N+]([O-])c1nccc(S)c1Cl + water, O	-96
Sc1ccncc1Cl + chlorine, ClCl ⇌ Sc1c(Cl)cncc1Cl + hydrogen chloride, Cl	-116
CSCCCC[N+](=O)[O-] + hydrogen peroxide, OO ⇌ CS(=O)CCCC[N+](=O)[O-] + water, O	-218
CSCCCC[N+](=O)[O-] + 3 hydrogen, [H][H] ⇌ CSCCCCN + 2 water, O	-424
CSCCCC[N+](=O)[O-] + methane, C ⇌ CCCCSC + nitromethane, C[N+](=O)[O-]	24
CSCCCC[N+](=O)[O-] + methane, C ⇌ CCCSC + CC[N+](=O)[O-]	16